**Computed reaction enthalpies from bond strengths (isolated molecules, 298.15 K, bond dissociation enthalpies in kJ/mol, ±2 kJ/mol)**

ClCc1cnc[nH]1 + chloromethane, CCl -> methane, C + ClCc1cnc(Cl)[nH]1: ΔH -13 kJ/mol
  broken: H-C in ClCc1cnc[nH]1 489, C-Cl in chloromethane, CCl 350
  formed: H-C in methane, C 438, C-Cl in ClCc1cnc(Cl)[nH]1 414